**Calculated isomers (gas phase, 298.15 K)**

**C12H13N9S (±0.3 kcal/mol)**

| isomer | enthalpy above the lowest of these (kcal/mol) |
| --- | --- |
| C[C@]1(Nc2nnc3cnncc3n2)N[C@H]2[C@@H](CCS1)N2C#N | 0.0 |
| C[C@]1(Nc2nnc3cnncc3n2)N[C@@H]2[C@H](CCS1)N2C#N | 1.5 |

**C6H8FN (±0.18 kcal/mol)**

| isomer | enthalpy above the lowest of these (kcal/mol) |
| --- | --- |
| N#C[C@H]1CCC[C@@H]1F | 0.0 |
| N#C[C@H]1CCC[C@H]1F | 1.1 |

**C6H8O3S2 (±0.5 kcal/mol)**

| isomer | enthalpy above the lowest of these (kcal/mol) |
| --- | --- |
| CS(=O)(=O)c1ccc(CO)s1 | 0.0 |
| CSc1cocc1S(C)(=O)=O | 8.5 |
| COc1ccc(S(C)(=O)=O)s1 | 9.0 |
| C[S@@](=O)c1ccc([S@](C)=O)o1 | 42.0 |